Computed enthalpies of isomers (isolated molecules, 298.15 K):

C8H11N3O2S (±1 kJ/mol):

isomer: relative enthalpy (kJ/mol)
- C[C@H]1c2ncncc2C[C@@H]1S(N)(=O)=O: 0
- C[C@H]1c2ncncc2C[C@H]1S(N)(=O)=O: 8

C14H16O3 (±1.1 kJ/mol):

- C=C[C@H](O/C=C\Cc1ccccc1)OC(C)=O: 0
- C=C[C@H](O/C=C/Cc1ccccc1)OC(C)=O: 2

C8H6N4O4S (±3 kJ/mol):

- N#CCOC(=O)c1csnc1C(=O)NC(N)=O: 0
- O=C(O)c1cnc(S(=O)(=O)c2c[nH]cn2)cn1: 140
- O=C(O)C(=O)c1nc(NCc2cncs2)no1: 230
- O=[N+]([O-])c1cccc(CO)c1Oc1nnsn1: 492
- N#Cc1cc(S(=O)(=O)C/C=N\O)c(C=O)nn1: 492
- O=[N+]([O-])c1ccc(S(=O)(=O)c2cn[nH]n2)cc1: 495